**Computed proton affinities (gas phase, 298.15 K, machine-learned potential, ±1.7 kJ/mol)**

**CC#CN(C)C**

ion formed,atom,proton affinity (kJ/mol)
CC#C[NH+](C)C,N,895

**CC#COC**

ion formed,atom,proton affinity (kJ/mol)
CC#C[OH+]C,O,714